Geometry (calculated, gas phase, Å, at the energy minimum)

NC[C@@H]1C(=O)N[C@@H]1c1ccc(C(F)(F)F)cc1, C11H11F3N2O:

28
NC[C@@H]1C(=O)N[C@@H]1c1ccc(C(F)(F)F)cc1 C11H11F3N2O
N 2.3902 -0.8541 -0.9708
C 2.5136 0.1615 0.0717
C 2.0479 1.5052 -0.4430
C 2.0412 2.6436 0.5868
O 2.8703 3.2134 1.2429
N 0.6793 2.7833 0.4851
C 0.5065 1.7862 -0.5703
C -0.4437 0.6642 -0.2675
C -0.7619 0.3068 1.0412
C -1.6034 -0.7694 1.2938
C -2.1350 -1.4946 0.2340
C -3.0010 -2.6877 0.5077
F -3.6932 -2.5530 1.6431
F -2.2712 -3.8070 0.6284
F -3.8808 -2.9037 -0.4753
C -1.8329 -1.1443 -1.0777
C -0.9942 -0.0655 -1.3219
H 2.9054 -1.6844 -0.7121
H 1.4234 -1.1357 -1.0721
H 3.5667 0.2620 0.3330
H 1.9774 -0.0867 0.9947
H 2.5908 1.7639 -1.3502
H 0.0721 3.5212 0.8032
H 0.2584 2.2259 -1.5371
H -0.3537 0.8782 1.8630
H -1.8505 -1.0402 2.3100
H -2.2591 -1.7022 -1.8986
H -0.7626 0.2132 -2.3418

Rotational constants (GHz): 1.116, 0.217, 0.208

CC(C)(C)BCCC(=O)O, C7H15BO2:

25
CC(C)(C)BCCC(=O)O C7H15BO2
C -1.5185 1.2258 -0.0424
C -1.1751 -0.2532 -0.2082
C -2.0788 -1.0807 0.7280
C -1.4511 -0.6821 -1.6497
B 0.2817 -0.6405 0.2459
C 1.1117 0.1134 1.3567
C 2.5864 0.2005 0.9578
C 2.7510 0.7952 -0.4115
O 3.6872 1.4116 -0.8363
O 1.6588 0.5215 -1.1820
H -1.4366 1.5438 0.9975
H -2.5444 1.4190 -0.3661
H -0.8566 1.8564 -0.6383
H -1.9341 -0.8077 1.7751
H -3.1272 -0.8975 0.4803
H -1.8929 -2.1510 0.6257
H -1.2171 -1.7364 -1.8004
H -0.8541 -0.1021 -2.3554
H -2.5034 -0.5268 -1.9018
H 0.7019 -1.7075 -0.1073
H 0.7288 1.1130 1.5683
H 1.0367 -0.4581 2.2873
H 3.0182 -0.8021 0.8998
H 3.1980 0.7803 1.6448
H 1.8296 0.8652 -2.0677

Rotational constants (GHz): 2.433, 0.743, 0.665

N[C@@]1(OC(F)(F)F)c2nonc2O[C@@H]1S, C5H4F3N3O3S:

19
N[C@@]1(OC(F)(F)F)c2nonc2O[C@@H]1S C5H4F3N3O3S
N 1.6509 0.9564 0.1252
C 0.3756 0.3627 0.0454
O -0.2788 0.4985 -1.2542
C 0.0226 -0.3726 -2.2380
F -0.6849 -1.4948 -2.1518
F -0.2550 0.2008 -3.3940
F 1.3146 -0.7193 -2.2351
C 0.2647 -1.0386 0.5528
N 0.8428 -2.1932 0.4809
O 0.0351 -3.0159 1.2387
N -1.0591 -2.3347 1.7904
C -0.8902 -1.1323 1.3438
O -1.5657 0.0151 1.4926
C -0.6209 1.0419 1.0431
S -1.4520 2.4500 0.3361
H 2.3406 0.4451 -0.4053
H 1.6218 1.9171 -0.1897
H -0.0404 1.3416 1.9117
H -1.6216 3.0722 1.5075

Rotational constants (GHz): 0.643, 0.605, 0.395

N[C@@]1(OC(F)(F)F)c2nonc2O[C@H]1S, C5H4F3N3O3S:

19
N[C@@]1(OC(F)(F)F)c2nonc2O[C@H]1S C5H4F3N3O3S
N 1.3398 -0.7158 -0.7324
C 0.2437 0.0626 -0.2948
O -0.7125 0.3914 -1.3331
C -1.6604 -0.5112 -1.6580
F -2.1137 -0.2101 -2.8602
F -1.1928 -1.7633 -1.6801
F -2.6836 -0.4901 -0.8100
C -0.3224 -0.4931 0.9742
N -0.9388 -1.5336 1.4355
O -0.9694 -1.3261 2.7987
N -0.3377 -0.1333 3.1734
C 0.0510 0.3429 2.0349
O 0.7519 1.4281 1.6917
C 0.6835 1.4898 0.2332
S 2.1868 2.1580 -0.4346
H 1.0802 -1.6806 -0.8777
H 1.7491 -0.3313 -1.5736
H -0.1078 2.1891 -0.0307
H 2.9530 1.1265 -0.0566

Rotational constants (GHz): 0.686, 0.528, 0.348

COCNc1nnsc1O, C4H7N3O2S:

17
COCNc1nnsc1O C4H7N3O2S
C -2.1409 1.1088 -0.1580
O -1.2529 0.6019 0.8329
C -0.9027 -0.7559 0.6107
N -0.0798 -0.8992 -0.5580
C 1.2906 -0.6419 -0.4251
N 2.1877 -1.4936 -0.9798
N 3.4214 -1.1272 -0.8592
S 3.5457 0.3156 -0.0041
C 1.8613 0.4593 0.1795
O 1.2908 1.5033 0.7942
H -3.0863 0.5646 -0.1216
H -1.7045 1.0191 -1.1515
H -2.3137 2.1532 0.0799
H -1.8060 -1.3519 0.4719
H -0.3925 -1.0581 1.5264
H -0.2427 -1.7415 -1.0859
H 0.3248 1.3435 0.8477

Rotational constants (GHz): 2.643, 0.755, 0.625